Computed conformers (gas phase, atoms numbered as in the SMILES, hydrogens last, machine-learned potential, ±0.1 kcal/mol)

CC(=O)[C@H]1CC[C@H](N)C[C@@H]1C(F)(F)F

conformer	shape	relative energy (kcal/mol)
1	C1-C2-C4-C5 109°; C6-C7-N8-H24 60°; C9-C10-C11-F12 61°; C2 on C4 equatorial; N8 on C7 equatorial; C11 on C10 equatorial	0.00
2	C1-C2-C4-C5 110°; C6-C7-N8-H24 58°; C9-C10-C11-F12 -180°; C2 on C4 equatorial; N8 on C7 equatorial; C11 on C10 equatorial	0.46
3	C1-C2-C4-C5 -77°; C6-C7-N8-H24 60°; C9-C10-C11-F12 180°; C2 on C4 equatorial; N8 on C7 equatorial; C11 on C10 equatorial	1.99

CC(=O)[C@H]1CC[C@@H](N)C[C@@H]1C(F)(F)F

conformer	shape	relative energy (kcal/mol)
1	C1-C2-C4-C5 110°; C6-C7-N8-H24 -60°; C9-C10-C11-F12 -180°; C2 on C4 equatorial; N8 on C7 axial; C11 on C10 equatorial	0.00
2	C1-C2-C4-C5 155°; C6-C7-N8-H24 55°; C9-C10-C11-F12 172°; C2 on C4 axial; N8 on C7 equatorial; C11 on C10 axial	2.78
3	C1-C2-C4-C5 -66°; C6-C7-N8-H24 -178°; C9-C10-C11-F12 177°; C2 on C4 equatorial; N8 on C7 axial; C11 on C10 equatorial	3.00
4	C1-C2-C4-C5 93°; C6-C7-N8-H24 -50°; C9-C10-C11-F12 65°	3.29
5	C1-C2-C4-C5 97°; C6-C7-N8-H24 -171°; C9-C10-C11-F12 -175°	3.81

O=[N+]([O-])[C@H]1CO[C@H]2C[C@H](CCO)O[C@H]2C1

conformer	shape	relative energy (kcal/mol)
1	O1-N2-C4-C5 -174°; C8-C9-C10-C11 -176°; C9-C10-C11-O12 72°; C10-C11-O12-H27 -50°; N2 on C4 axial; C8 on C7 equatorial; O13 on C14 axial; hydrogen bond O12-H···O13 2.01 Å	0.00
2	O1-N2-C4-C5 -175°; C8-C9-C10-C11 -73°; C9-C10-C11-O12 66°; C10-C11-O12-H27 175°; N2 on C4 axial; C8 on C7 equatorial; O13 on C14 axial	2.49
3	O1-N2-C4-C5 70°; C8-C9-C10-C11 -175°; C9-C10-C11-O12 73°; C10-C11-O12-H27 -48°; hydrogen bond O12-H···O13 2.00 Å	2.59
4	O1-N2-C4-C5 7°; C8-C9-C10-C11 62°; C9-C10-C11-O12 57°; C10-C11-O12-H27 60°; N2 on C4 axial; C8 on C7 equatorial; O13 on C14 axial	2.98

O=[N+]([O-])[C@H]1CO[C@H]2C[C@H](CCO)O[C@@H]2C1

conformer	shape	relative energy (kcal/mol)
1	O1-N2-C4-C5 -127°; C8-C9-C10-C11 -173°; C9-C10-C11-O12 74°; C10-C11-O12-H27 -49°; N2 on C4 axial; C8 on C7 equatorial; O13 on C14 equatorial; hydrogen bond O12-H···O13 1.98 Å	0.00
2	O1-N2-C4-C5 54°; C8-C9-C10-C11 -64°; C9-C10-C11-O12 70°; C10-C11-O12-H27 175°; N2 on C4 axial; C8 on C7 equatorial; O13 on C14 equatorial	2.05
3	O1-N2-C4-C5 -128°; C8-C9-C10-C11 -177°; C9-C10-C11-O12 -177°; C10-C11-O12-H27 -175°; N2 on C4 axial; C8 on C7 equatorial; O13 on C14 equatorial	2.09
4	O1-N2-C4-C5 54°; C8-C9-C10-C11 -178°; C9-C10-C11-O12 -177°; C10-C11-O12-H27 -69°; N2 on C4 axial; C8 on C7 equatorial; O13 on C14 equatorial	2.47
5	O1-N2-C4-C5 54°; C8-C9-C10-C11 -59°; C9-C10-C11-O12 177°; C10-C11-O12-H27 176°; N2 on C4 axial; C8 on C7 equatorial; O13 on C14 equatorial	2.94

O=[N+]([O-])[C@H]1CO[C@H]2C[C@@H](CCO)O[C@@H]2C1

conformer	shape	relative energy (kcal/mol)
1	O1-N2-C4-C5 -125°; C8-C9-C10-C11 178°; C9-C10-C11-O12 -71°; C10-C11-O12-H27 45°; N2 on C4 axial; C8 on C7 equatorial; O13 on C14 equatorial; hydrogen bond O12-H···O13 1.99 Å	0.00
2	O1-N2-C4-C5 -127°; C8-C9-C10-C11 -177°; C9-C10-C11-O12 65°; C10-C11-O12-H27 -172°; N2 on C4 axial; C8 on C7 equatorial; O13 on C14 equatorial	1.34
3	O1-N2-C4-C5 -128°; C8-C9-C10-C11 172°; C9-C10-C11-O12 54°; C10-C11-O12-H27 -82°; N2 on C4 axial; C8 on C7 equatorial; O13 on C14 equatorial	1.77
4	O1-N2-C4-C5 -128°; C8-C9-C10-C11 -62°; C9-C10-C11-O12 -58°; C10-C11-O12-H27 -177°; N2 on C4 axial; C8 on C7 equatorial; O13 on C14 equatorial	2.11
5	O1-N2-C4-C5 -128°; C8-C9-C10-C11 -176°; C9-C10-C11-O12 179°; C10-C11-O12-H27 69°; N2 on C4 axial; C8 on C7 equatorial; O13 on C14 equatorial	2.39

C=C[C@H](O)C(=O)OCCC

conformer	shape	relative energy (kcal/mol)
1	C1-C2-C3-O4 3°; C2-C3-O4-H15 -113°; C2-C3-C5-O6 115°; C3-C5-O7-C8 177°; C5-O7-C8-C9 -85°; hydrogen bond O4-H···O6 2.05 Å	0.00
2	C1-C2-C3-O4 3°; C2-C3-O4-H15 -114°; C2-C3-C5-O6 116°; C3-C5-O7-C8 180°; C5-O7-C8-C9 82°; hydrogen bond O4-H···O6 2.04 Å	0.10
3	C1-C2-C3-O4 3°; C2-C3-O4-H15 -113°; C2-C3-C5-O6 116°; C3-C5-O7-C8 179°; C5-O7-C8-C9 82°; hydrogen bond O4-H···O6 2.05 Å	0.17
4	C1-C2-C3-O4 -125°; C2-C3-O4-H15 -118°; C2-C3-C5-O6 116°; C3-C5-O7-C8 179°; C5-O7-C8-C9 -174°; hydrogen bond O4-H···O6 2.03 Å	0.77
5	C1-C2-C3-O4 -123°; C2-C3-O4-H15 -121°; C2-C3-C5-O6 119°; C3-C5-O7-C8 -179°; C5-O7-C8-C9 86°; hydrogen bond O4-H···O6 2.02 Å	1.17